# Computed bonds broken and formed (gas phase, 298.15 K, bond dissociation enthalpies in kJ/mol, ±2 kJ/mol)

CS(=O)C(=O)CCC(=O)Br + hydrogen chloride, Cl -> CS(=O)C(=O)CCC(=O)Cl + hydrogen bromide, Br
Broken: C-Br in CS(=O)C(=O)CCC(=O)Br 292.4, Cl-H in hydrogen chloride, Cl 431.1
Formed: C-Cl in CS(=O)C(=O)CCC(=O)Cl 355.2, Br-H in hydrogen bromide, Br 364.7
ΔH = 723.5 - 719.9 = 3.6 kJ/mol

C[SiH2]C1CCC1 + bromine, BrBr -> BrC[SiH2]C1CCC1 + hydrogen bromide, Br
Broken: C-H in C[SiH2]C1CCC1 424.3, Br-Br in bromine, BrBr 192.5
Formed: C-Br in BrC[SiH2]C1CCC1 286.7, H-Br in hydrogen bromide, Br 364.7
ΔH = 616.8 - 651.4 = -34.6 kJ/mol

COCC(=O)N(C)COC(C)=O + chloromethane, CCl -> dimethyl ether, COC + CC(=O)OCN(C)C(=O)CCl
Broken: O-C in COCC(=O)N(C)COC(C)=O 339.1, C-Cl in chloromethane, CCl 349.7
Formed: O-C in dimethyl ether, COC 349.5, C-Cl in CC(=O)OCN(C)C(=O)CCl 333.6
ΔH = 688.8 - 683.1 = 5.7 kJ/mol

COC(=O)N1CCC(C(C)(C)C)C1 + ammonia, N -> COC(N)=O + CC(C)(C)C1CCNC1
Broken: C-N in COC(=O)N1CCC(C(C)(C)C)C1 404.3, N-H in ammonia, N 448.6
Formed: C-N in COC(N)=O 435.9, N-H in CC(C)(C)C1CCNC1 383.5
ΔH = 852.9 - 819.4 = 33.5 kJ/mol

C=C(CC(C)=O)C1CO1 + hydrogen bromide, Br -> CC(=O)Br + isopropenyloxirane, C=C(C)C1CO1
Broken: C-C in C=C(CC(C)=O)C1CO1 290.6, Br-H in hydrogen bromide, Br 364.7
Formed: C-Br in CC(=O)Br 290.0, C-H in isopropenyloxirane, C=C(C)C1CO1 369.2
ΔH = 655.3 - 659.2 = -3.9 kJ/mol